Calculated vibrations (isolated molecules, harmonic)

**CS/C=[O+]/[O-], C2H4O2S**

Vibrational wavenumbers, cm⁻¹: 75, 131, 176, 218, 356, 448, 734, 835, 875, 900, 984, 1016, 1293, 1368, 1440, 1482, 1490, 3066, 3153, 3167, 3168
Zero-point energy: 157.8 kJ/mol
Entropy at 298.15 K (vibrations below 60 cm^-1 counted as 60): 334.7 J/(mol K)
Rotational constants (GHz): 15.410, 1.910, 1.718

**CS/C=[O+]\[O-], C2H4O2S**

Vibrational wavenumbers, cm⁻¹: 76, 155, 261, 272, 442, 656, 697, 787, 850, 862, 981, 1008, 1317, 1355, 1452, 1458, 1479, 3071, 3175, 3191, 3218
Zero-point energy: 160.1 kJ/mol
Entropy at 298.15 K (vibrations below 60 cm^-1 counted as 60): 325.5 J/(mol K)
Rotational constants (GHz): 6.879, 3.472, 2.422

**O=[N+]([O-])c1ncnc(N(c2cn[nH]n2)C(F)(F)F)n1, C6H3F3N8O2**

Vibrational wavenumbers, cm⁻¹: 19, 28, 39, 46, 64, 82, 132, 144, 184, 187, 313, 344, 348, 359, 374, 384, 432, 458, 509, 565, 573, 625, 683, 708, 728, 735, 761, 777, 798, 844, 872, 893, 948, 989, 1001, 1020, 1061, 1077, 1157, 1200, 1223, 1238, 1247, 1258, 1271, 1295, 1341, 1387, 1404, 1414, 1444, 1500, 1516, 1571, 1599, 1623, 1644, 3211, 3287, 3672
Zero-point energy: 338.6 kJ/mol
Entropy at 298.15 K (vibrations below 60 cm^-1 counted as 60): 528.5 J/(mol K)
Rotational constants (GHz): 0.550, 0.309, 0.219